Calculated heats of reaction (gas phase, 298.15 K, ±0.5 to 1.3 kcal/mol)

reaction: heat of reaction (kcal/mol), ΔG (kcal/mol)
- CCOC1CCN([Si](C)(C)C)C1S(=O)(=O)c1ccnnc1P(C)C + ClCl (chlorine) -> CCOC1CC(Cl)N([Si](C)(C)C)C1S(=O)(=O)c1ccnnc1P(C)C + Cl (hydrogen chloride): -30.6, -30.1
- CCOC1CCN([Si](C)(C)C)C1S(=O)(=O)c1ccnnc1P(C)C + C (methane) -> CC (ethane) + COC1CCN([Si](C)(C)C)C1S(=O)(=O)c1ccnnc1P(C)C: 7.4, 6.0
- CCOC1CCN([Si](C)(C)C)C1S(=O)(=O)c1ccnnc1P(C)C + O[N+](=O)[O-] (nitric acid) -> CCOC1CCN([Si](C)(C)C)C1S(=O)(=O)c1c([N+](=O)[O-])cnnc1P(C)C + O (water): -16.1, -14.5
- CCOC1CCN([Si](C)(C)C)C1S(=O)(=O)c1ccnnc1P(C)C + O[N+](=O)[O-] (nitric acid) -> CCOC1CCN([Si](C)(C)C)C1S(=O)(=O)c1cc([N+](=O)[O-])nnc1P(C)C + O (water): -23.7, -22.5
- CCOC1CCNC1 + ClCl (chlorine) -> CCOC1CCNC1Cl + Cl (hydrogen chloride): -35.2, -34.5
- CCOC1CCNC1 + ClCl (chlorine) -> CCOC1(Cl)CCNC1 + Cl (hydrogen chloride): -34.7, -33.9
- CCOC1CCNC1 + C (methane) -> CC (ethane) + COC1CCNC1: 5.8, 5.1
- CCOC1CCOCC1 + ClCl (chlorine) -> CCOC1CCOC(Cl)C1 + Cl (hydrogen chloride): -34.1, -33.5
- CCOC1CCOCC1 + C (methane) -> CC (ethane) + COC1CCOCC1: 5.8, 5.0
- CCOC1CCOCC1 + ClCl (chlorine) -> CCOC1(Cl)CCOCC1 + Cl (hydrogen chloride): -35.7, -34.5
- CCOC1CCS1 + C (methane) -> CC (ethane) + COC1CCS1: 5.8, 5.1
- CCOC1CCS1 + ClCl (chlorine) -> CCOC1(Cl)CCS1 + Cl (hydrogen chloride): -32.7, -32.0
- CCOC1CCS1 + ClCl (chlorine) -> CCOC1CC(Cl)S1 + Cl (hydrogen chloride): -29.8, -29.2
- CCOC1CCS1 + OO (hydrogen peroxide) -> CCOC1CCS1=O + O (water): -53.0, -51.8
- CCOC1CCSCN1 + ClCl (chlorine) -> CCOC1(Cl)CCSCN1 + Cl (hydrogen chloride): -34.3, -33.1
- CCOC1CCSCN1 + ClCl (chlorine) -> CCOC1CCSC(Cl)N1 + Cl (hydrogen chloride): -28.6, -27.8
- CCOC1CCSCN1 + OO (hydrogen peroxide) -> CCOC1CCS(=O)CN1 + O (water): -51.7, -50.1
- CCOC1CCSCN1 + C (methane) -> CC (ethane) + COC1CCSCN1: 5.7, 5.0
- CCOC1CCc2cnc(OC3CCCCC3)cc21 + ClCl (chlorine) -> CCOC1c2cc(OC3CCCCC3)ncc2CC1Cl + Cl (hydrogen chloride): -30.0, -29.3
- CCOC1CCc2cnc(OC3CCCCC3)cc21 + C (methane) -> CC (ethane) + COC1CCc2cnc(OC3CCCCC3)cc21: 5.9, 5.1
- CCOC1CCc2cnc(OC3CCCCC3)cc21 + O[N+](=O)[O-] (nitric acid) -> CCOC1CCc2c1cc(OC1CCCCC1)nc2[N+](=O)[O-] + O (water): -30.7, -29.3
- CCOC1CCc2cnc(OC3CCCCC3)cc21 + O[N+](=O)[O-] (nitric acid) -> CCOC1CCc2cnc(OC3CCCCC3)c([N+](=O)[O-])c21 + O (water): -24.2, -23.0
- CCOC1CNCC(B(O)O)C1 + C (methane) -> CC (ethane) + COC1CNCC(B(O)O)C1: 7.8, 7.0
- CCOC1CNCC(B(O)O)C1 + ClCl (chlorine) -> OB(O)C1CNCC(OCCCl)C1 + Cl (hydrogen chloride): -23.9, -23.1
- CCOC1CNCC(B(O)O)C1 + ClCl (chlorine) -> CCOC1CNCC(Cl)(B(O)O)C1 + Cl (hydrogen chloride): -35.5, -33.8